Conformers (computed, isolated molecules, atoms numbered as in the SMILES, hydrogens last, ±0.1 kcal/mol)

C[C@H](Cc1ccncc1)OC(=O)C[C@H]1CO1:

conformer: shape, ΔE (kcal/mol)
- 1: C1-C2-C3-C4 -173°; C2-C3-C4-C5 -53°; C1-C2-O10-C11 -116°; C2-O10-C11-O12 6°; O10-C11-C13-C14 72°, 0.00
- 2: C1-C2-C3-C4 -62°; C2-C3-C4-C5 92°; C1-C2-O10-C11 -159°; C2-O10-C11-O12 3°; O10-C11-C13-C14 138°, 0.03
- 3: C1-C2-C3-C4 -180°; C2-C3-C4-C5 -84°; C1-C2-O10-C11 -137°; C2-O10-C11-O12 2°; O10-C11-C13-C14 110°, 0.13
- 4: C1-C2-C3-C4 72°; C2-C3-C4-C5 -103°; C1-C2-O10-C11 -157°; C2-O10-C11-O12 -1°; O10-C11-C13-C14 -179°, 0.75
- 5: C1-C2-C3-C4 72°; C2-C3-C4-C5 -104°; C1-C2-O10-C11 -156°; C2-O10-C11-O12 0°; O10-C11-C13-C14 -35°, 1.13

COc1ccc2cc(Cl)oc2c1:

- 1: C1-O2-C3-C4 180°, 0.00
- 2: C1-O2-C3-C4 0°, 0.69

CCNCO[C@H](S)[Si](C)(C)[C@]1(O)CO1:

- 1: C1-C2-N3-C4 75°; C2-N3-C4-O5 86°; N3-C4-O5-C6 -171°; C4-O5-C6-S7 -66°; O5-C6-S7-H24 -78°; hydrogen bond O12-H···O5 1.99 Å, 0.00
- 2: C1-C2-N3-C4 177°; C2-N3-C4-O5 146°; N3-C4-O5-C6 78°; C4-O5-C6-S7 -2°; O5-C6-S7-H24 -93°; hydrogen bond O12-H···N3 1.85 Å, 0.06
- 3: C1-C2-N3-C4 -176°; C2-N3-C4-O5 -63°; N3-C4-O5-C6 174°; C4-O5-C6-S7 -71°; O5-C6-S7-H24 -76°, 0.91
- 4: C1-C2-N3-C4 80°; C2-N3-C4-O5 -67°; N3-C4-O5-C6 172°; C4-O5-C6-S7 -71°; O5-C6-S7-H24 -76°, 1.05
- 5: C1-C2-N3-C4 62°; C2-N3-C4-O5 -78°; N3-C4-O5-C6 -101°; C4-O5-C6-S7 -85°; O5-C6-S7-H24 -67°, 3.74

CC(=O)c1c(O)cccc1C(=O)O:

- 1: C1-C2-C4-C5 148°; C4-C5-O6-H17 7°; C9-C10-C11-O12 140°; C10-C11-O13-H21 175°; hydrogen bond O6-H···O3 1.69 Å, 0.00
- 2: C1-C2-C4-C5 -147°; C4-C5-O6-H17 -8°; C9-C10-C11-O12 41°; C10-C11-O13-H21 178°; hydrogen bond O6-H···O3 1.70 Å, 0.87
- 3: C1-C2-C4-C5 -159°; C4-C5-O6-H17 -5°; C9-C10-C11-O12 -122°; C10-C11-O13-H21 5°; hydrogen bond O6-H···O3 1.65 Å, 3.84